Calculated positions (Å), relaxed molecules. Atoms in no particular order

atom x y z
O1 -3.340 -0.930 1.243
H2 2.122 1.922 -2.847
O3 0.337 0.902 -1.882
H4 -1.106 -1.146 2.432
H5 0.016 -1.134 -0.286
H6 -1.344 0.844 -0.449
S7 0.352 0.497 1.440
H8 1.224 -1.676 0.894
H9 -2.940 0.315 -0.873
O10 2.510 1.322 -2.198
C11 1.979 -0.309 -0.583
H12 2.426 -1.132 -1.145
C13 0.870 -0.825 0.315
H14 2.786 0.146 -0.011
C15 -2.359 -0.264 0.968
N16 -2.221 0.428 -0.181
C17 1.488 0.690 -1.597
H18 -1.570 0.509 2.778
C19 -1.230 -0.160 1.987

Bonds of each atom but hydrogen, with their lengths:
O1: C15 1.217
O3: C17 1.205
S7: C13 1.812, C19 1.798
O10: H2 0.965, C17 1.344
C11: H12 1.092, C13 1.517, H14 1.089, C17 1.506
C13: H5 1.089, S7 1.812, H8 1.088, C11 1.517
C15: O1 1.217, N16 1.348, C19 1.524
N16: H6 1.007, H9 1.004, C15 1.348
C17: O3 1.205, O10 1.344, C11 1.506
C19: H4 1.089, S7 1.798, C15 1.524, H18 1.090

Double bonds: O1=C15, O3=C17

SMILES: NC(=O)CSCCC(=O)O

Atoms in the order of the SMILES: N16, C15, O1, C19, S7, C13, C11, C17, O3, O10

atom x y z
C1 0.475 -1.159 3.451
S2 -1.369 -0.952 1.690
C3 -0.381 0.285 -1.052
C4 1.091 -0.595 2.307
C5 0.530 0.128 -0.042
H6 0.989 -1.373 4.375
H7 -0.555 0.824 -4.362
H8 1.876 0.824 -1.116
O9 1.801 0.472 -0.183
H10 2.131 -0.322 2.232
H11 -1.407 -0.006 -0.899
C12 0.027 0.837 -2.317
H13 -1.563 -1.822 3.951
H14 -1.877 0.402 -3.241
C15 0.213 -0.423 1.265
H16 -1.320 2.074 -3.385
O17 1.202 1.177 -2.534
C18 -1.004 1.030 -3.394
C19 -0.857 -1.402 3.257

Bonds of each atom but hydrogen, with their lengths:
C1: C4 1.416, H6 1.079, C19 1.368
S2: C15 1.721, C19 1.709
C3: C5 1.369, H11 1.077, C12 1.439
C4: C1 1.416, H10 1.078, C15 1.373
C5: C3 1.369, O9 1.324, C15 1.453
O9: C5 1.324, H8 1.000
C12: C3 1.439, O17 1.242, C18 1.503
C15: S2 1.721, C4 1.373, C5 1.453
O17: C12 1.242
C18: H7 1.087, C12 1.503, H14 1.086, H16 1.091
C19: C1 1.368, S2 1.709, H13 1.075

Double bonds: C3=C5, C12=O17
Aromatic bonds: C1:C4, C1:C19, S2:C15, S2:C19, C4:C15

SMILES: CC(=O)/C=C(\O)c1cccs1

Atoms in the order of the SMILES: C18, C12, O17, C3, C5, O9, C15, C4, C1, C19, S2

atom x y z
F1 -0.404 1.333 -2.028
Cl2 1.709 -2.718 -0.496
H3 1.750 -0.384 -0.720
H4 0.521 -1.390 2.121
H5 0.677 -1.151 -1.914
H6 -0.936 -1.711 -0.127
F7 -0.990 2.735 -0.498
H8 -1.952 0.459 -0.032
N9 0.135 -0.747 1.450
F10 0.971 1.848 -0.451
C11 -0.458 0.473 1.603
C12 0.980 -1.132 -0.872
O13 -0.607 1.214 2.530
C14 -0.875 0.484 0.110
C15 -0.205 -0.919 0.039
C16 -0.318 1.608 -0.717

Bonds of each atom but hydrogen, with their lengths:
F1: C16 1.342
Cl2: C12 1.786
F7: C16 1.330
N9: H4 1.006, C11 1.365, C15 1.462
F10: C16 1.338
C11: N9 1.365, O13 1.196, C14 1.550
C12: Cl2 1.786, H3 1.084, H5 1.085, C15 1.510
O13: C11 1.196
C14: H8 1.087, C11 1.550, C15 1.556, C16 1.503
C15: H6 1.090, N9 1.462, C12 1.510, C14 1.556
C16: F1 1.342, F7 1.330, F10 1.338, C14 1.503

Double bond: C11=O13

SMILES: O=C1N[C@H](CCl)[C@@H]1C(F)(F)F

Atoms in the order of the SMILES: O13, C11, N9, C15, C12, Cl2, C14, C16, F1, F10, F7

atom x y z
C1 3.516 0.977 -1.198
H2 3.534 -1.272 -1.303
C3 -2.344 -0.932 1.635
H4 2.345 2.864 -0.951
H5 -1.565 -1.679 1.835
C6 2.992 -0.351 -1.183
O7 -2.709 -0.146 -1.161
C8 1.645 -0.240 -0.987
C9 -0.683 -1.190 -0.708
H10 1.062 -2.265 -1.040
H11 4.538 1.280 -1.331
H12 -3.120 -1.385 1.023
C13 -1.507 0.036 -0.441
C14 -0.707 0.814 1.702
N15 -1.826 0.253 0.965
O16 1.306 1.078 -0.881
H17 -1.247 -2.115 -0.708
C18 0.641 -1.276 -0.904
C19 2.453 1.797 -1.012
H20 -0.367 1.727 1.218
H21 -1.036 1.053 2.712
H22 -3.299 0.552 -0.865
H23 -0.984 0.931 -0.776
H24 -2.782 -0.633 2.586
H25 0.144 0.121 1.771

Bonds of each atom but hydrogen, with their lengths:
C1: C6 1.428, H11 1.074, C19 1.355
C3: H5 1.098, H12 1.087, N15 1.457, H24 1.089
C6: C1 1.428, H2 1.075, C8 1.366
O7: C13 1.413, H22 0.961
C8: C6 1.366, O16 1.365, C18 1.445
C9: C13 1.501, H17 1.083, C18 1.341
C13: O7 1.413, C9 1.501, N15 1.458, H23 1.089
C14: N15 1.453, H20 1.088, H21 1.089, H25 1.100
N15: C3 1.457, C13 1.458, C14 1.453
O16: C8 1.365, C19 1.360
C18: C8 1.445, C9 1.341, H10 1.083
C19: C1 1.355, H4 1.074, O16 1.360

Double bond: C9=C18
Aromatic bonds: C1:C6, C1:C19, C6:C8, C8:O16, O16:C19

SMILES: CN(C)[C@H](O)/C=C\c1ccco1

Atoms in the order of the SMILES: C3, N15, C14, C13, O7, C9, C18, C8, C6, C1, C19, O16

atom x y z
H1 -2.449 -3.645 -1.386
C2 -0.836 -0.655 -1.079
H3 -3.793 -0.070 0.514
H4 2.542 -1.331 -0.355
C5 2.013 1.812 1.588
C6 1.909 -0.827 0.377
N7 1.269 0.316 -0.239
N8 1.932 3.174 2.071
O9 0.492 2.438 -0.150
H10 1.676 1.138 2.377
H11 1.164 -1.542 0.735
F12 -4.360 -2.513 -0.076
C13 -3.016 -0.589 -0.029
H14 -0.307 -2.523 -1.991
C15 -1.065 -1.979 -1.441
C16 0.462 0.032 -1.418
H17 0.959 3.414 2.211
C18 -3.207 -1.907 -0.406
C19 -1.824 0.035 -0.372
H20 -1.651 1.067 -0.097
H21 2.530 -0.525 1.212
H22 0.273 0.982 -1.910
H23 1.052 -0.600 -2.084
C24 -2.257 -2.620 -1.110
C25 1.186 1.551 0.327
H26 2.245 3.800 1.340
H27 3.057 1.567 1.393

Bonds of each atom but hydrogen, with their lengths:
C2: C15 1.392, C16 1.507, C19 1.397
C5: N8 1.447, H10 1.091, C25 1.530, H27 1.090
C6: H4 1.091, N7 1.448, H11 1.093, H21 1.084
N7: C6 1.448, C16 1.457, C25 1.361
N8: C5 1.447, H17 1.012, H26 1.012
O9: C25 1.223
F12: C18 1.344
C13: H3 1.081, C18 1.384, C19 1.388
C15: C2 1.392, H14 1.083, C24 1.393
C16: C2 1.507, N7 1.457, H22 1.086, H23 1.091
C18: F12 1.344, C13 1.384, C24 1.381
C19: C2 1.397, C13 1.388, H20 1.082
C24: H1 1.079, C15 1.393, C18 1.381
C25: C5 1.530, N7 1.361, O9 1.223

Double bond: O9=C25
Aromatic bonds: C2:C15, C2:C19, C13:C18, C13:C19, C15:C24, C18:C24

SMILES: CN(Cc1ccc(F)cc1)C(=O)CN

Atoms in the order of the SMILES: C6, N7, C16, C2, C19, C13, C18, F12, C24, C15, C25, O9, C5, N8

atom x y z
H1 -2.174 -0.645 3.578
H2 0.051 2.688 -0.846
C3 -2.650 -2.489 2.744
H4 -3.285 0.726 1.831
H5 2.681 -1.461 -1.330
H6 -3.876 -0.732 1.042
H7 2.093 2.680 -2.233
C8 3.773 0.621 -2.675
C9 0.627 1.778 -0.951
C10 -3.048 -0.315 1.619
C11 2.101 -0.557 -1.226
C12 -1.051 0.656 0.473
F13 3.674 1.421 -3.743
C14 -2.957 -1.073 2.952
C15 0.190 0.615 -0.312
C16 0.951 -0.550 -0.451
F17 4.812 1.068 -1.953
H18 0.653 -1.455 0.060
H19 -3.897 -1.001 3.496
F20 4.104 -0.597 -3.117
C21 2.507 0.606 -1.873
C22 1.774 1.778 -1.732
H23 -1.473 -1.401 0.530
N24 -2.397 -3.599 2.539
H25 -1.400 1.647 0.749
C26 -1.783 -0.404 0.826

Bonds of each atom but hydrogen, with their lengths:
C3: C14 1.464, N24 1.157
C8: F13 1.338, F17 1.342, F20 1.337, C21 1.499
C9: H2 1.082, C15 1.397, C22 1.388
C10: H4 1.088, H6 1.092, C14 1.536, C26 1.496
C11: H5 1.079, C16 1.387, C21 1.391
C12: C15 1.469, H25 1.086, C26 1.336
F13: C8 1.338
C14: H1 1.090, C3 1.464, C10 1.536, H19 1.088
C15: C9 1.397, C12 1.469, C16 1.398
C16: C11 1.387, C15 1.398, H18 1.081
F17: C8 1.342
F20: C8 1.337
C21: C8 1.499, C11 1.391, C22 1.390
C22: H7 1.080, C9 1.388, C21 1.390
N24: C3 1.157
C26: C10 1.496, C12 1.336, H23 1.085

Double bond: C12=C26
Triple bond: C3#N24
Aromatic bonds: C9:C15, C9:C22, C11:C16, C11:C21, C15:C16, C21:C22

SMILES: N#CCC/C=C/c1ccc(C(F)(F)F)cc1

Atoms in the order of the SMILES: N24, C3, C14, C10, C26, C12, C15, C9, C22, C21, C8, F20, F13, F17, C11, C16